Conformers of O=C[C@@]12CC[C@@H](/C=N\O)[C@@H](O)[C@@H]1CNCN2 (computed, isolated molecules, atoms numbered as in the SMILES, hydrogens last, ±0.1 kcal/mol)

conformer: shape | ΔE (kcal/mol)
1: O1-C2-C3-C4 100°; C5-C6-C7-N8 -76°; C7-N8-O9-H24 -178°; C6-C10-O11-H26 -56°; C2 on C3 equatorial; N16 on C3 axial; C7 on C6 axial; O11 on C10 equatorial; C13 on C12 equatorial; C2 on C3 axial; C4 on C3 equatorial; C10 on C12 axial | 0.00
2: O1-C2-C3-C4 -101°; C5-C6-C7-N8 -75°; C7-N8-O9-H24 -178°; C6-C10-O11-H26 -56°; C2 on C3 equatorial; N16 on C3 axial; C7 on C6 axial; O11 on C10 equatorial; C13 on C12 equatorial; C2 on C3 axial; C4 on C3 equatorial; C10 on C12 axial | 0.88
3: O1-C2-C3-C4 100°; C5-C6-C7-N8 -81°; C7-N8-O9-H24 -178°; C6-C10-O11-H26 55°; C2 on C3 equatorial; N16 on C3 axial; C7 on C6 axial; O11 on C10 equatorial; C13 on C12 equatorial; C2 on C3 axial; C4 on C3 equatorial; C10 on C12 axial | 1.23
4: O1-C2-C3-C4 111°; C5-C6-C7-N8 -150°; C7-N8-O9-H24 179°; C6-C10-O11-H26 -22°; hydrogen bond O11-H···O9 1.98 Å | 2.93
5: O1-C2-C3-C4 -105°; C5-C6-C7-N8 -81°; C7-N8-O9-H24 -179°; C6-C10-O11-H26 100°; hydrogen bond O11-H···O1 1.85 Å | 3.05